Relaxed molecules: calculated positions (Å); atoms in the order of the SMILES, hydrogens last

CC(=O)N[C@H]1O[C@@H]1C(N)=O:

atom x y z
C1 -3.030 1.183 -1.089
C2 -1.534 1.194 -0.911
O3 -0.817 2.026 -1.424
N4 -1.030 0.158 -0.160
C5 0.345 0.060 0.108
O6 0.774 0.268 1.459
C7 0.877 -1.049 0.895
C8 2.256 -1.580 0.635
N9 3.238 -0.664 0.791
O10 2.421 -2.731 0.283
H11 -3.391 2.206 -1.044
H12 -3.257 0.786 -2.077
H13 -3.540 0.579 -0.342
H14 -1.663 -0.455 0.319
H15 0.951 0.551 -0.639
H16 0.191 -1.787 1.293
H17 3.023 0.217 1.221
H18 4.189 -0.960 0.681

COC[C@H]1CC[C@@H](S)C1=O:

atom x y z
C1 -1.222 0.273 2.768
O2 -0.558 0.034 1.546
C3 -0.226 1.240 0.887
C4 0.335 0.896 -0.475
C5 1.534 -0.056 -0.496
C6 1.371 -0.838 -1.806
C7 -0.134 -1.067 -1.916
S8 -0.735 -2.470 -0.917
C9 -0.727 0.215 -1.345
O10 -1.830 0.651 -1.552
H11 -2.160 0.809 2.604
H12 -0.594 0.857 3.447
H13 -1.433 -0.693 3.216
H14 0.506 1.800 1.480
H15 -1.122 1.857 0.762
H16 0.581 1.832 -0.984
H17 2.485 0.470 -0.442
H18 1.476 -0.738 0.352
H19 1.935 -1.767 -1.825
H20 1.696 -0.220 -2.648
H21 -0.498 -1.249 -2.923
H22 -0.680 -1.841 0.266

C7 [C@@H]: H21, S8, C9 clockwise seen from C6

O=C1OC[C@H](S)[C@H]1CCl:

atom x y z
O1 -0.246 -1.789 1.972
C2 -0.148 -0.759 1.379
O3 0.123 0.422 1.985
C4 0.095 1.492 1.025
C5 0.338 0.824 -0.323
S6 -0.196 1.780 -1.752
C7 -0.319 -0.533 -0.118
C8 0.187 -1.686 -0.952
Cl9 1.952 -1.894 -0.788
H10 -0.885 1.969 1.061
H11 0.859 2.211 1.298
H12 1.409 0.680 -0.467
H13 -1.485 1.863 -1.398
H14 -1.397 -0.446 -0.295
H15 -0.016 -1.519 -2.005
H16 -0.269 -2.614 -0.620

C5 [C@H]: H12, S6, C7 anticlockwise seen from C4

CC(=O)O[C@H](c1ccccc1)C(C)(C)C:

atom x y z
C1 0.460 2.872 2.480
C2 -0.159 2.287 1.247
O3 -1.176 2.666 0.729
O4 0.579 1.254 0.791
C5 0.046 0.554 -0.352
C6 -0.983 -0.450 0.105
C7 -0.822 -1.166 1.290
C8 -1.768 -2.106 1.680
C9 -2.887 -2.342 0.889
C10 -3.062 -1.621 -0.287
C11 -2.117 -0.677 -0.671
C12 1.248 -0.031 -1.118
C13 0.733 -0.752 -2.362
C14 2.146 1.128 -1.553
C15 2.051 -1.006 -0.260
H16 1.531 3.000 2.344
H17 0.309 2.183 3.311
H18 -0.014 3.821 2.707
H19 -0.446 1.286 -0.995
H20 0.043 -0.979 1.913
H21 -1.632 -2.655 2.602
H22 -3.624 -3.072 1.192
H23 -3.938 -1.784 -0.900
H24 -2.266 -0.103 -1.577
H25 1.578 -1.106 -2.953
H26 0.140 -0.084 -2.990
H27 0.117 -1.612 -2.101
H28 1.587 1.850 -2.151
H29 2.565 1.646 -0.692
H30 2.971 0.751 -2.158
H31 1.457 -1.876 0.014
H32 2.408 -0.525 0.650
H33 2.918 -1.355 -0.823

C5 [C@H]: H19, C6, C12 anticlockwise seen from O4

O=C1[C@@H](C(F)(F)F)CC[C@H]1F:

atom x y z
O1 1.101 -1.732 -1.323
C2 0.749 -0.741 -0.746
C3 -0.687 -0.379 -0.336
C4 -1.391 -1.493 0.397
F5 -2.588 -1.081 0.836
F6 -1.595 -2.554 -0.379
F7 -0.696 -1.896 1.465
C8 -0.544 0.909 0.477
C9 0.713 1.569 -0.105
C10 1.664 0.415 -0.317
F11 2.216 0.043 0.904
H12 -1.249 -0.204 -1.256
H13 -1.425 1.541 0.410
H14 -0.378 0.666 1.525
H15 1.143 2.331 0.540
H16 0.491 2.022 -1.074
H17 2.477 0.581 -1.020

C3 [C@@H]: H12, C4, C8 clockwise seen from C2

CN(/C=C\CCO)CC1CC1:

atom x y z
C1 -1.401 1.304 -0.885
N2 -1.378 0.522 0.333
C3 -0.412 0.744 1.300
C4 0.654 1.569 1.343
C5 1.324 2.370 0.262
C6 2.424 1.544 -0.402
O7 1.906 0.374 -1.012
C8 -1.810 -0.858 0.189
C9 -0.838 -1.743 -0.551
C10 -0.873 -3.219 -0.293
C11 0.282 -2.397 0.211
H12 -2.314 1.057 -1.427
H13 -1.434 2.362 -0.633
H14 -0.544 1.123 -1.540
H15 -0.607 0.160 2.194
H16 1.167 1.570 2.298
H17 1.781 3.260 0.701
H18 0.636 2.708 -0.506
H19 2.899 2.114 -1.198
H20 3.189 1.284 0.336
H21 1.413 -0.100 -0.333
H22 -1.972 -1.269 1.190
H23 -2.775 -0.853 -0.322
H24 -0.610 -1.437 -1.564
H25 -0.695 -3.888 -1.121
H26 -1.584 -3.578 0.437
H27 1.236 -2.511 -0.282
H28 0.335 -2.211 1.274

C3=C4 Z: N2 and C5 on the same side

C=CC/C(=C\C(=O)OC)C1CC1:

atom x y z
C1 0.076 -1.442 -3.262
C2 0.587 -1.121 -2.074
C3 -0.108 -1.365 -0.765
C4 -0.498 -0.051 -0.130
C5 0.284 0.658 0.700
C6 1.627 0.250 1.140
O7 2.288 -0.675 0.727
O8 2.069 1.082 2.105
C9 3.378 0.777 2.591
C10 -1.849 0.421 -0.522
C11 -3.025 0.075 0.364
C12 -2.589 1.504 0.199
H13 0.615 -1.241 -4.177
H14 -0.889 -1.925 -3.347
H15 1.557 -0.643 -2.007
H16 -1.014 -1.948 -0.937
H17 0.555 -1.916 -0.104
H18 -0.057 1.605 1.092
H19 3.601 1.541 3.326
H20 4.099 0.801 1.778
H21 3.393 -0.210 3.046
H22 -2.038 0.334 -1.585
H23 -2.797 -0.403 1.305
H24 -3.941 -0.245 -0.109
H25 -2.115 1.977 1.045
H26 -3.209 2.158 -0.394

C4=C5 E: C10 and C6 on opposite sides

CC(=O)C[C@H]1CC[C@H](S(C)(=O)=O)C1=O:

atom x y z
C1 3.045 -2.320 1.298
C2 1.847 -1.465 0.992
O3 1.801 -0.290 1.293
C4 0.701 -2.140 0.267
C5 -0.477 -1.211 0.043
C6 -1.221 -0.716 1.283
C7 -1.855 0.611 0.844
C8 -0.803 1.243 -0.074
S9 -1.595 2.281 -1.289
C10 -0.269 2.985 -2.208
O11 -2.350 1.421 -2.157
O12 -2.263 3.330 -0.575
C13 -0.054 0.056 -0.685
O14 0.733 0.106 -1.596
H15 3.784 -1.743 1.846
H16 2.747 -3.195 1.875
H17 3.479 -2.682 0.364
H18 0.402 -3.028 0.827
H19 1.090 -2.495 -0.691
H20 -1.191 -1.695 -0.631
H21 -0.518 -0.542 2.096
H22 -1.972 -1.427 1.623
H23 -2.116 1.260 1.674
H24 -2.760 0.418 0.267
H25 -0.089 1.857 0.475
H26 -0.741 3.600 -2.971
H27 0.317 2.183 -2.646
H28 0.330 3.599 -1.541

C8 [C@H]: H25, S9, C13 anticlockwise seen from C7